## Isomers (computed, gas phase, 298.15 K)

### C6H5N5S (±2 kJ/mol)

isomer                    relative enthalpy (kJ/mol)
c1cncc(Sc2nnn[nH]2)c1     46
C(=C/c1cnn[nH]1)/c1ncsn1  0

### C11H21N3O3Si (±1.2 kJ/mol)

isomer                                                     relative enthalpy (kJ/mol)
C[Si](C)(C)[C@@H]1C[C@]1(NC(=O)[C@H]1CCNC1)[N+](=O)[O-]    17
C[Si](C)(C)[C@@H]1C[C@]1(NC(=O)[C@@H]1CCNC1)[N+](=O)[O-]   15
C[Si](C)(C)[C@@H]1C[C@@]1(NC(=O)[C@H]1CCNC1)[N+](=O)[O-]   1
C[Si](C)(C)[C@@H]1C[C@@]1(NC(=O)[C@@H]1CCNC1)[N+](=O)[O-]  0

### C17H31N3O2 (±1.3 kJ/mol)

isomer                                      relative enthalpy (kJ/mol)
CC[C@@]1(C(C)(C)C)CCOC[C@]1(Cn1cncc1OC)NC   3
CC[C@@]1(C(C)(C)C)CCOC[C@@]1(Cn1cncc1OC)NC  0

### C7H6N2O (±0.8 kJ/mol)

isomer              relative enthalpy (kJ/mol)
C#C/C=N/C(=O)CCC#N  2
C#C/C=N\C(=O)CCC#N  0

### C9H17O2P (±0.9 kJ/mol)

isomer                     relative enthalpy (kJ/mol)
C=C[C@@H](O/C=C/CCO)P(C)C  8
C=C[C@@H](O/C=C\CCO)P(C)C  0

### C12H15NSi (±1 kJ/mol)

isomer                                  relative enthalpy (kJ/mol)
N#Cc1ccc([C@@H]2CC[C@@H]([SiH3])C2)cc1  1
N#Cc1ccc([C@@H]2CC[C@H]([SiH3])C2)cc1   0